Dissociation curves, computed (isolated molecules, molecules kept rigid in the shapes that they have in contact, zero with the same shapes far apart, machine-learned potential, ±0.1 kcal/mol):

**[Cl-] and CN(C)C, Cl···H**

| distance (Å) | energy (kcal/mol) |
| --- | --- |
| 2.38 | -6.7 |
| 2.58 | -8.0 |
| 2.78 | -8.3 |
| 2.98 | -8.0 |
| 3.18 | -7.5 |
| 3.48 | -6.6 |
| 3.78 | -5.5 |
| 4.28 | -4.1 |
| 4.78 | -3.0 |
| 5.78 | -1.8 |
| 6.78 | -1.1 |
| 8.78 | -0.5 |

**c1cc[nH+]cc1 and O=c1cccc[nH]1, H···O**

| distance (Å) | energy (kcal/mol) |
| --- | --- |
| 1.13 | -15.3 |
| 1.33 | -29.3 |
| 1.53 | -32.1 |
| 1.73 | -30.6 |
| 1.93 | -27.6 |
| 2.23 | -22.8 |
| 2.53 | -18.7 |
| 3.03 | -13.7 |
| 3.53 | -10.5 |
| 4.53 | -6.8 |
| 5.53 | -4.8 |
| 7.53 | -2.9 |

**Cl and O=c1cc[nH]c(=O)[nH]1, Cl···O**

| distance (Å) | energy (kcal/mol) |
| --- | --- |
| 2.62 | -3.2 |
| 2.82 | -8.3 |
| 3.02 | -9.4 |
| 3.22 | -8.8 |
| 3.42 | -7.5 |
| 3.72 | -5.5 |
| 4.02 | -3.8 |
| 4.52 | -1.9 |
| 5.02 | -0.9 |
| 6.02 | -0.2 |
| 7.02 | 0.0 |
| 9.02 | 0.0 |

**Cl[C@@H]1CS1 and CC(=O)O, Cl···H**

| distance (Å) | energy (kcal/mol) |
| --- | --- |
| 1.95 | -1.9 |
| 2.15 | -5.2 |
| 2.35 | -5.9 |
| 2.55 | -5.6 |
| 2.75 | -4.9 |
| 3.05 | -3.7 |
| 3.35 | -2.8 |
| 3.85 | -1.7 |
| 4.35 | -1.1 |
| 5.35 | -0.5 |
| 6.35 | -0.3 |
| 8.35 | -0.1 |